Enthalpies of isomers (calculated, gas phase, 298.15 K, from a machine-learned potential, ±0.01 eV):

**C10H19N**

isomer: relative enthalpy (eV)
- CC(C)(C)[C@H]1N[C@@H]1C1CCC1: 0.000
- CC(C)(C)[C@H]1N[C@H]1C1CCC1: 0.128

**C13H29N3**

- CC(C)C[C@H](CN)[C@@H]1CCC[C@H]1N(C)CN: 0.000
- CC(C)C[C@H](CN)[C@H]1CCC[C@@H]1N(C)CN: 0.042
- CC(C)C[C@H](CN)[C@@H]1CCC[C@@H]1N(C)CN: 0.098
- CC(C)C[C@H](CN)[C@H]1CCC[C@H]1N(C)CN: 0.132